Conformers of Cc1onnc1C(=O)Oc1oc(CCNO)nc1NCO, computed (gas phase, atoms numbered as in the SMILES, hydrogens last, ±0.1 kcal/mol):

conformer: shape | relative energy (kcal/mol)
1: N5-C6-C7-O8 3°; C6-C7-O9-C10 -177°; C7-O9-C10-O11 132°; O11-C12-C13-C14 -67°; C12-C13-C14-N15 -61°; hydrogen bond N19-H···O8 2.24 Å; hydrogen bond O21-H···N17 2.20 Å | 0.00
2: N5-C6-C7-O8 -180°; C6-C7-O9-C10 -179°; C7-O9-C10-O11 -84°; O11-C12-C13-C14 170°; C12-C13-C14-N15 -179°; hydrogen bond O21-H···N17 2.19 Å | 1.25
3: N5-C6-C7-O8 -179°; C6-C7-O9-C10 179°; C7-O9-C10-O11 -74°; O11-C12-C13-C14 46°; C12-C13-C14-N15 49°; hydrogen bond O16-H···O8 2.08 Å; hydrogen bond O21-H···N17 2.30 Å | 1.72
4: N5-C6-C7-O8 -180°; C6-C7-O9-C10 -179°; C7-O9-C10-O11 142°; O11-C12-C13-C14 95°; C12-C13-C14-N15 -67°; hydrogen bond N19-H···O8 2.14 Å; hydrogen bond O21-H···N17 2.23 Å | 2.50
5: N5-C6-C7-O8 13°; C6-C7-O9-C10 -171°; C7-O9-C10-O11 -88°; O11-C12-C13-C14 71°; C12-C13-C14-N15 -180° | 2.54